Calculated positions (bohr), displacements from the relaxed shape (bohr), forces (hartree/bohr, ±0.00018) and work on the way back, half of force times distance (hartree), a distorted molecule. Atoms in the order of the SMILES, hydrogens last

# C=CO[C@@H](O)/C=C\F

15
positions, displacements, forces, work
C -0.963 0.382 -4.572 -0.102 -0.059 0.148 0.0292 -0.0726 -0.1378 0.0095
C -1.297 1.949 -2.818 0.139 -0.145 0.094 -0.0883 0.1169 0.0014 0.0145
O -0.852 1.913 -0.395 -0.134 -0.125 0.039 0.0278 0.0029 0.0587 0.0009
C 0.404 -0.251 0.559 -0.094 -0.071 0.149 0.1147 0.1118 0.0262 0.0074
O 3.119 -0.345 -0.534 0.160 0.038 0.007 -0.0758 -0.0390 -0.0046 0.0068
C 0.521 -0.222 3.365 0.083 -0.164 0.136 0.0239 0.1366 -0.0665 0.0147
C -0.280 -2.036 4.657 -0.048 -0.074 -0.049 0.0446 0.1344 0.2110 0.0112
F -0.893 -3.928 3.739 0.069 0.268 -0.024 -0.0724 -0.2166 -0.0809 0.0306
H 0.427 -1.096 -4.360 0.047 0.049 0.070 -0.0039 -0.0087 0.0011 0.0003
H -1.583 0.612 -6.844 0.060 -0.134 -0.268 0.0132 0.0019 0.0751 0.0098
H -2.591 3.699 -3.309 0.016 -0.028 -0.049 0.0288 -0.0331 0.0151 -0.0003
H -0.475 -1.587 -0.210 0.029 0.245 0.089 -0.0622 -0.1270 -0.0584 0.0191
H 3.934 0.958 0.266 -0.031 0.025 0.062 0.0254 0.0383 0.0242 -0.0008
H 0.841 1.759 4.074 -0.143 0.060 -0.045 0.0014 -0.0305 0.0017 0.0011
H -0.233 -1.801 7.018 0.032 0.124 0.274 -0.0065 -0.0154 -0.0663 0.0101

Sum of the work: 0.1349 hartree. Energy above the relaxed shape: 0.1303 hartree